Calculated enthalpies of homolysis of CCc1c(C(=O)OC)cccc1C(F)(F)F (gas phase, 298.15 K, some bonds left out, ±0.03 eV)

bond,radicals formed,enthalpy of homolysis (eV)
C-F,CCc1c([C](F)F)cccc1C(=O)OC + [F],5.214
C-H,CCc1c(C(=O)OC)c[c]cc1C(F)(F)F + [H],4.933
C-H,CCc1c(C(F)(F)F)[c]ccc1C(=O)OC + [H],4.919
C-H,CCc1c(C(=O)OC)[c]ccc1C(F)(F)F + [H],4.900
C-C,CCc1[c]cccc1C(=O)OC + F[C](F)F,4.664
C-C,CCc1[c]cccc1C(F)(F)F + CO[C]=O,4.503
C-C,[CH2]C + COC(=O)c1[c]c(C(F)(F)F)ccc1,4.351
C-H,[CH2]OC(=O)c1cccc(C(F)(F)F)c1CC + [H],4.306
C-O,CCc1c([C]=O)cccc1C(F)(F)F + C[O],4.239
C-H,C[CH]c1c(C(=O)OC)cccc1C(F)(F)F + [H],3.940
C-O,CCc1c(C([O])=O)cccc1C(F)(F)F + [CH3],3.748
C-C,[CH3] + [CH2]c1c(C(=O)OC)cccc1C(F)(F)F,3.364